# Computed enthalpies of isomers (isolated molecules, 298.15 K, machine-learned potential, ±0.5 kcal/mol)

## C12H11ClOS

isomer,ΔH relative to the lowest isomer listed (kcal/mol)
OCCc1ccc(-c2ccc(Cl)cc2)s1,0.0
Cl[C@@H](Cc1cccs1)Oc1ccccc1,6.6
COc1ccc(-c2ccc(CCl)s2)cc1,8.6
Clc1ccc(CSCc2ccco2)cc1,12.6
Clc1ccc(COCc2cccs2)cc1,13.4
C=C/C=C(/C(=O)SC)c1ccc(Cl)cc1,13.9
CC#CCC(=S)OCc1ccc(Cl)cc1,45.2
C#CCCOC(=S)Cc1ccc(Cl)cc1,46.2

## C4H6FNO

isomer,ΔH relative to the lowest isomer listed (kcal/mol)
N=C(C=O)CCF,0.0
NCC(=C=O)CF,8.4
N=C(F)C[C@@H]1CO1,12.9
N=C(CF)[C@@H]1CO1,23.5